## Conformers of OB(O)c1cccc(Nc2ccc3ccccc3c2)c1 (calculated, gas phase, atoms numbered as in the SMILES, hydrogens last, ±0.1 kcal/mol)

conformer	shape	ΔE (kcal/mol)
1	H21-O1-B2-O3 177°; O1-B2-O3-H22 -1°; O1-B2-C4-C5 172°; C7-C8-N9-C10 -10°; C8-N9-C10-C11 -53°	0.00
2	H21-O1-B2-O3 0°; O1-B2-O3-H22 0°; O1-B2-C4-C5 180°; C7-C8-N9-C10 -50°; C8-N9-C10-C11 177°	1.36
3	H21-O1-B2-O3 1°; O1-B2-O3-H22 0°; O1-B2-C4-C5 -178°; C7-C8-N9-C10 -11°; C8-N9-C10-C11 -48°	1.76
4	H21-O1-B2-O3 0°; O1-B2-O3-H22 0°; O1-B2-C4-C5 -1°; C7-C8-N9-C10 -170°; C8-N9-C10-C11 46°	1.84